Electron affinities of radicals, computed (isolated molecules, 298.15 K, machine-learned potential, ±2 kJ/mol)

| radical | anion | electron affinity (kJ/mol) |
| --- | --- | --- |
| [CH2]C(=O)OCCCOC | [CH2-]C(=O)OCCCOC | 174 |
| COCC[CH]S(C)(=O)=O | COCC[CH-]S(C)(=O)=O | 198 |
| [CH2]S(=O)(=O)CCCOC | [CH2-]S(=O)(=O)CCCOC | 220 |